**Computed effects of one substituent (gas phase, 298.15 K, ±2 kJ/mol)**

Bond dissociation enthalpy:

substituent: molecule | product | bond dissociation enthalpy (kJ/mol)
- benzyl: N#CCNC(=S)NCc1ccccc1 | N#CCN[C]=S + [NH]Cc1ccccc1 | 390
- 4-nitrophenyl: N#CCNC(=S)Nc1ccc([N+](=O)[O-])cc1 | N#CCN[C]=S + [NH]c1ccc([N+](=O)[O-])cc1 | 326
- H: N#CCNC(N)=S | N#CCN[C]=S + [NH2] | 391
- 2-hydroxyethyl: N#CCNC(=S)NCCO | N#CCN[C]=S + [NH]CCO | 387
- isopropyl: CC(C)NC(=S)NCC#N | CC(C)[NH] + N#CCN[C]=S | 386
- chloro: N#CCNC(=S)NCl | N#CCN[C]=S + [NH]Cl | 329

substituent: molecule | product | bond dissociation enthalpy (kJ/mol)
- acetyl: CC(=O)C(=O)C(=O)C(F)(F)F | CC(=O)[C]=O + O=[C]C(F)(F)F | 286
- hydroxy: O=C(O)C(=O)C(F)(F)F | O=[C]O + O=[C]C(F)(F)F | 326
- methylthio: CSC(=O)C(=O)C(F)(F)F | CS[C]=O + O=[C]C(F)(F)F | 298
- benzyl: O=C(Cc1ccccc1)C(=O)C(F)(F)F | O=[C]Cc1ccccc1 + O=[C]C(F)(F)F | 310
- allyl: C=CCC(=O)C(=O)C(F)(F)F | C=CC[C]=O + O=[C]C(F)(F)F | 306
- H: O=CC(=O)C(F)(F)F | [CH]=O + O=[C]C(F)(F)F | 299

Deprotonation enthalpy:

substituent: molecule | product | deprotonation enthalpy (kJ/mol)
- cyano: N#CCCCCCCl | N#C[CH-]CCCCCl | 1541
- nitro: O=[N+]([O-])CCCCCCl | O=[N+]([O-])[CH-]CCCCCl | 1468
- acetyl: CC(=O)CCCCCCl | CC(=O)[CH-]CCCCCl | 1511
- carboxy: O=C(O)CCCCCCl | O=C(O)[CH-]CCCCCl | 1508
- methoxycarbonyl: COC(=O)CCCCCCl | COC(=O)[CH-]CCCCCl | 1533
- formyl: O=CCCCCCCl | O=C[CH-]CCCCCl | 1507
- methylsulfonyl: CS(=O)(=O)CCCCCCl | CS(=O)(=O)[CH-]CCCCCl | 1521
- carbamoyl: NC(=O)CCCCCCl | NC(=O)[CH-]CCCCCl | 1547